Calculated proton affinities (gas phase, 298.15 K, machine-learned potential, ±0.4 kcal/mol):

**CSC1CC1C1CC1**

ion formed: atom; proton affinity (kcal/mol)
C[SH+]C1CC1C1CC1: S; 205.0

**CSC1CC1C=O**

C[SH+]C1CC1C=O: S; 202.2
CSC1CC1C=[OH+]: O; 202.0